# Reaction enthalpies from bond strengths, computed (gas phase, 298.15 K, bond dissociation enthalpies in kcal/mol, ±0.6 kcal/mol)

CC(=O)c1nc(C=O)cc(S(C)(=O)=O)n1 + O -> CS(=O)(=O)O + CC(=O)c1nccc(C=O)n1; broken S-C in CC(=O)c1nc(C=O)cc(S(C)(=O)=O)n1 73.6, O-H in O 118.6; formed S-O in CS(=O)(=O)O 90.4, C-H in CC(=O)c1nccc(C=O)n1 107.5; ΔH 192.2 - 197.9 = -5.7 kcal/mol

O=C(CC(F)F)SCB(O)O + O -> OC(F)F + CC(=O)SCB(O)O; broken C-C in O=C(CC(F)F)SCB(O)O 88.4, O-H in O 118.6; formed C-O in OC(F)F 111.9, C-H in CC(=O)SCB(O)O 96.9; ΔH 207.0 - 208.8 = -1.8 kcal/mol